Calculated effects of one substituent (isolated molecules, 298.15 K, ±0.02 eV):

**Bond dissociation enthalpy**

substituent: molecule, product, bond dissociation enthalpy (eV)
phenoxy: CC(C)(C)COC(=O)OCOc1ccccc1, CC(C)(C)CO[C]=O + [O]COc1ccccc1, 4.326
methylsulfonyl: CC(C)(C)COC(=O)OCS(C)(=O)=O, CC(C)(C)CO[C]=O + CS(=O)(=O)C[O], 4.412
formyl: CC(C)(C)COC(=O)OCC=O, CC(C)(C)CO[C]=O + [O]CC=O, 4.426
hydroxymethyl: CC(C)(C)COC(=O)OCCO, CC(C)(C)CO[C]=O + [O]CCO, 4.430
H: COC(=O)OCC(C)(C)C, C[O] + CC(C)(C)CO[C]=O, 4.435
fluoromethyl: CC(C)(C)COC(=O)OCCF, CC(C)(C)CO[C]=O + [O]CCF, 4.448

chloro: CS(=O)(=O)C(N)(O)CCl, CS(=O)(=O)[C](O)CCl + [NH2], 3.624
methylsulfonyl: CS(=O)(=O)CC(N)(O)S(C)(=O)=O, CS(=O)(=O)C[C](O)S(C)(=O)=O + [NH2], 3.659
fluoro: CS(=O)(=O)C(N)(O)CF, CS(=O)(=O)[C](O)CF + [NH2], 3.671
cyclobutyl: CS(=O)(=O)C(N)(O)CC1CCC1, CS(=O)(=O)[C](O)CC1CCC1 + [NH2], 3.695
H: CC(N)(O)S(C)(=O)=O, C[C](O)S(C)(=O)=O + [NH2], 3.715
aminomethyl: CS(=O)(=O)C(N)(O)CCN, CS(=O)(=O)[C](O)CCN + [NH2], 3.766

**Deprotonation enthalpy**

substituent: molecule, product, deprotonation enthalpy (eV)
methylsulfonyl: CS(=O)(=O)COC(=O)C(O)[N+](=O)[O-], CS(=O)(=O)COC(=O)[C-](O)[N+](=O)[O-], 14.112
nitro: O=C(OC[N+](=O)[O-])C(O)[N+](=O)[O-], O=C(OC[N+](=O)[O-])[C-](O)[N+](=O)[O-], 14.123
cyano: N#CCOC(=O)C(O)[N+](=O)[O-], N#CCOC(=O)[C-](O)[N+](=O)[O-], 14.182
trifluoromethyl: O=C(OCC(F)(F)F)C(O)[N+](=O)[O-], O=C(OCC(F)(F)F)[C-](O)[N+](=O)[O-], 14.274
bromo: O=C(OCBr)C(O)[N+](=O)[O-], O=C(OCBr)[C-](O)[N+](=O)[O-], 14.289
chloro: O=C(OCCl)C(O)[N+](=O)[O-], O=C(OCCl)[C-](O)[N+](=O)[O-], 14.312
formyl: O=CCOC(=O)C(O)[N+](=O)[O-], O=CCOC(=O)[C-](O)[N+](=O)[O-], 14.338
hydroxymethyl: O=C(OCCO)C(O)[N+](=O)[O-], O=C(OCCO)[C-](O)[N+](=O)[O-], 14.347
fluoro: O=C(OCF)C(O)[N+](=O)[O-], O=C(OCF)[C-](O)[N+](=O)[O-], 14.355
acetoxy: CC(=O)OCOC(=O)C(O)[N+](=O)[O-], CC(=O)OCOC(=O)[C-](O)[N+](=O)[O-], 14.438
aminomethyl: NCCOC(=O)C(O)[N+](=O)[O-], NCCOC(=O)[C-](O)[N+](=O)[O-], 14.504
ethynyl: C#CCOC(=O)C(O)[N+](=O)[O-], C#CCOC(=O)[C-](O)[N+](=O)[O-], 14.505
methoxycarbonyl: COC(=O)COC(=O)C(O)[N+](=O)[O-], COC(=O)COC(=O)[C-](O)[N+](=O)[O-], 14.508
methoxy: COCOC(=O)C(O)[N+](=O)[O-], COCOC(=O)[C-](O)[N+](=O)[O-], 14.573
vinyl: C=CCOC(=O)C(O)[N+](=O)[O-], C=CCOC(=O)[C-](O)[N+](=O)[O-], 14.590
phenyl: O=C(OCc1ccccc1)C(O)[N+](=O)[O-], O=C(OCc1ccccc1)[C-](O)[N+](=O)[O-], 14.605
benzyl: O=C(OCCc1ccccc1)C(O)[N+](=O)[O-], O=C(OCCc1ccccc1)[C-](O)[N+](=O)[O-], 14.638
amino: NCOC(=O)C(O)[N+](=O)[O-], NCOC(=O)[C-](O)[N+](=O)[O-], 14.645
tert-butyl: CC(C)(C)COC(=O)C(O)[N+](=O)[O-], CC(C)(C)COC(=O)[C-](O)[N+](=O)[O-], 14.652
methyl: CCOC(=O)C(O)[N+](=O)[O-], CCOC(=O)[C-](O)[N+](=O)[O-], 14.676